# Electron affinities of radicals, computed (gas phase, 298.15 K, machine-learned potential, ±0.5 kcal/mol)

radical: anion; electron affinity (kcal/mol)
O=C1OC(Cl)C[C]1F: O=C1OC(Cl)C[C-]1F; 50.0